Calculated conformers (gas phase, atoms numbered as in the SMILES, hydrogens last, ±0.4 kJ/mol)

NC(=O)COC(=S)CC(N)=O

| conformer | shape | energy above the lowest (kJ/mol) |
| --- | --- | --- |
| 1 | H12-N1-C2-O3 5°; N1-C2-C4-O5 7°; C2-C4-O5-C6 84°; C4-O5-C6-S7 3°; O5-C6-C8-C9 82°; hydrogen bond N1-H···O11 1.96 Å | 0.0 |
| 2 | H12-N1-C2-O3 -8°; N1-C2-C4-O5 -162°; C2-C4-O5-C6 71°; C4-O5-C6-S7 5°; O5-C6-C8-C9 79°; hydrogen bond N10-H···O3 1.97 Å | 3.9 |

NC(=O)c1ccc2cc(-c3ccccc3)oc2c1

| conformer | shape | energy above the lowest (kJ/mol) |
| --- | --- | --- |
| 1 | H19-N1-C2-O3 159°; N1-C2-C4-C5 -18°; C8-C9-C10-C11 -180° | 0.0 |
| 2 | H19-N1-C2-O3 10°; N1-C2-C4-C5 161°; C8-C9-C10-C11 -1° | 0.8 |